## Computed vibrations (gas phase, harmonic)

### c1nsnc1O[C@@H]1CCC[C@H]2CCN[C@@H]21, C10H15N3OS

Vibrational wavenumbers, cm⁻¹: 38, 45, 66, 87, 150, 173, 204, 239, 316, 323, 336, 393, 448, 469, 519, 520, 584, 615, 639, 696, 707, 759, 796, 803, 826, 854, 872, 874, 878, 889, 905, 944, 945, 1001, 1009, 1049, 1054, 1070, 1102, 1114, 1124, 1145, 1157, 1200, 1211, 1227, 1236, 1254, 1272, 1299, 1311, 1335, 1347, 1351, 1373, 1383, 1388, 1393, 1400, 1404, 1420, 1437, 1453, 1481, 1493, 1502, 1505, 1537, 1562, 2901, 3013, 3018, 3036, 3037, 3041, 3050, 3075, 3076, 3086, 3089, 3096, 3112, 3231, 3552
Zero-point energy: 663.5 kJ/mol
Entropy at 298.15 K (vibrations below 60 cm^-1 counted as 60): 473.2 J/(mol K)
Rotational constants (GHz): 1.017, 0.364, 0.308

### c1nsnc1O[C@@H]1CCC[C@H]2CCN[C@H]21, C10H15N3OS

Vibrational wavenumbers, cm⁻¹: 46, 52, 64, 111, 151, 169, 199, 250, 293, 319, 333, 370, 459, 476, 521, 533, 598, 633, 681, 696, 704, 750, 791, 802, 820, 850, 871, 875, 880, 889, 918, 932, 960, 976, 1015, 1044, 1053, 1063, 1069, 1075, 1118, 1135, 1165, 1188, 1211, 1227, 1230, 1251, 1287, 1298, 1319, 1337, 1352, 1354, 1369, 1378, 1388, 1393, 1400, 1408, 1422, 1439, 1452, 1477, 1493, 1498, 1503, 1537, 1560, 2990, 3028, 3035, 3038, 3049, 3051, 3063, 3072, 3077, 3080, 3088, 3103, 3106, 3232, 3563
Zero-point energy: 664.3 kJ/mol
Entropy at 298.15 K (vibrations below 60 cm^-1 counted as 60): 472.4 J/(mol K)
Rotational constants (GHz): 1.095, 0.323, 0.286